## Computed enthalpies of homolysis of CN(C)CC=Cc1cccc(Br)c1 (gas phase, 298.15 K, ±0.6 kcal/mol)

bond	radicals formed	enthalpy of homolysis (kcal/mol)
C-N	methyl radical ([CH3]) + C[N]CC=Cc1cccc(Br)c1	79.3
C-N	C[N]C + [CH2]C=Cc1cccc(Br)c1	61.0
C-C	[CH2]N(C)C + [CH]=Cc1cccc(Br)c1	93.4
C-C	[CH]=CCN(C)C + Brc1c[c]ccc1	117.2
C-Br	CN(C)CC=Cc1c[c]ccc1 + bromine atom ([Br])	82.1
C-H	[CH2]N(C)CC=Cc1cccc(Br)c1 + hydrogen atom ([H])	92.7
C-H	CN(C)[CH]C=Cc1cccc(Br)c1 + hydrogen atom ([H])	73.7
C-H	CN(C)C[C]=Cc1cccc(Br)c1 + hydrogen atom ([H])	109.2
C-H	CN(C)CC=[C]c1cccc(Br)c1 + hydrogen atom ([H])	106.0
C-H	CN(C)CC=Cc1[c]ccc(Br)c1 + hydrogen atom ([H])	112.8
C-H	CN(C)CC=Cc1c[c]cc(Br)c1 + hydrogen atom ([H])	112.7
C-H	CN(C)CC=Cc1cc[c]c(Br)c1 + hydrogen atom ([H])	114.4
C-H	CN(C)CC=Cc1[c]c(Br)ccc1 + hydrogen atom ([H])	113.4